Calculated geometry of Cc1cccc([Si](C)(C)CN(C)C(C)C)c1, C14H25NSi (isolated molecules, Å, at the energy minimum)

41
C14H25NSi
C 1.0931 0.3365 -4.3441
C 0.0993 -0.0444 -3.2827
C -0.7552 -1.1305 -3.4576
C -1.6946 -1.4573 -2.4847
C -1.7849 -0.7012 -1.3229
C -0.9348 0.3916 -1.1071
Si -1.0396 1.3727 0.4880
C 0.2587 2.7104 0.5059
C -2.7558 2.1039 0.6116
C -0.8312 0.2554 1.9959
N 0.5356 -0.1086 2.3556
C 0.5415 -0.8129 3.6268
C 1.2474 -0.8203 1.2862
C 2.7444 -0.8480 1.5591
C 0.7251 -2.2259 0.9887
C -0.0039 0.6981 -2.1049
H 1.3663 -0.5228 -4.9539
H 2.0004 0.7463 -3.9029
H 0.6775 1.0957 -5.0079
H -0.6829 -1.7260 -4.3589
H -2.3500 -2.3049 -2.6326
H -2.5202 -0.9730 -0.5739
H 1.2640 2.2895 0.4715
H 0.1408 3.3967 -0.3339
H 0.1797 3.2891 1.4275
H -2.8698 2.6988 1.5188
H -3.5149 1.3200 0.6274
H -2.9641 2.7459 -0.2451
H -1.4941 -0.6250 1.8939
H -1.2451 0.8258 2.8352
H 0.1313 -0.1560 4.3927
H 1.5574 -1.0720 3.9176
H -0.0640 -1.7307 3.6134
H 1.0982 -0.2210 0.3858
H 2.9926 -1.5128 2.3865
H 3.1060 0.1511 1.7977
H 3.2736 -1.2137 0.6791
H -0.3485 -2.2275 0.8035
H 0.9365 -2.9080 1.8134
H 1.2113 -2.6193 0.0961
H 0.6732 1.5341 -1.9648

Rotational constants (GHz): 0.601, 0.338, 0.287